One bond to hydrogen stretched or pressed, calculated positions (Å) and forces (eV/Å, ±0.009). Atoms in the order of the SMILES, hydrogens last

molecule	bond	relaxed length (Å)	length (Å)	force on H, away from its neighbour (eV/Å)	energy above the relaxed shape (eV)
C=C[C@@H](O)C(=O)Cc1ccncc1	C1–H15	1.082	1.298	-4.161	0.551
Nc1ccc([C@@H](C=O)/C=C/CF)cc1	C4–H18	1.082	1.191	-2.764	0.166
CS/C=C/C=C\C=C\c1cccs1	C1–H16	1.088	1.001	3.743	0.150
COCC1=CCC1	C1–H8	1.095	1.204	-2.515	0.153
C[S@@](=O)[C@H]1C[C@@H]1c1ccccc1	C9–H21	1.081	1.189	-2.790	0.168
Nc1ccc([C@@H]2O[C@@H]2N)cc1	N1–H13	1.006	1.308	-5.570	1.152

C=C[C@@H](O)C(=O)Cc1ccncc1

24
positions, forces
C 2.537 -1.397 -0.424 -2.274 -0.201 -2.868
C 2.039 -1.398 0.811 -0.235 -0.014 -0.296
C 0.568 -1.461 1.110 -0.014 -0.005 0.018
O 0.281 -2.544 1.952 0.014 -0.007 0.002
C 0.090 -0.165 1.761 -0.028 0.021 0.053
O -0.411 -0.203 2.864 0.021 -0.006 -0.048
C 0.234 1.126 0.985 0.007 0.001 0.008
C -0.631 1.109 -0.250 0.027 0.002 0.021
C -0.088 1.174 -1.527 0.025 0.014 -0.022
C -0.940 1.142 -2.626 0.036 -0.009 -0.009
N -2.267 1.043 -2.535 -0.043 0.004 0.022
C -2.780 0.980 -1.302 0.028 -0.004 0.001
C -2.015 1.009 -0.143 -0.050 -0.006 -0.017
H 3.602 -1.357 -0.601 -0.052 -0.003 -0.188
H 1.757 -1.460 -1.460 2.494 0.210 3.324
H 2.691 -1.373 1.676 0.062 0.001 -0.016
H 0.023 -1.563 0.164 0.028 0.003 -0.001
H -0.140 -2.164 2.736 -0.015 0.006 0.020
H -0.059 1.937 1.649 0.004 -0.011 -0.006
H 1.278 1.254 0.701 -0.003 0.002 -0.005
H 0.982 1.250 -1.671 -0.026 -0.004 0.007
H -0.536 1.194 -3.629 0.000 0.004 0.003
H -3.857 0.901 -1.241 -0.007 0.002 0.001
H -2.493 0.953 0.826 0.004 0.002 -0.004

Nc1ccc([C@@H](C=O)/C=C/CF)cc1

26
positions, forces
N -1.086 3.687 1.794 -0.003 0.011 0.004
C -0.519 2.510 1.310 -0.011 -0.055 -0.001
C 0.582 2.548 0.453 0.096 0.036 -0.055
C 1.181 1.371 0.025 1.972 0.107 -1.557
C 0.701 0.128 0.429 0.135 -0.025 -0.119
C 1.333 -1.153 -0.056 -0.023 -0.013 0.026
C 1.662 -2.029 1.141 -0.001 0.007 -0.020
O 1.305 -3.173 1.274 -0.002 -0.003 0.013
C 0.546 -1.906 -1.090 0.027 -0.013 0.013
C -0.539 -1.451 -1.713 -0.019 0.023 0.011
C -1.275 -2.261 -2.721 -0.029 0.047 0.003
F -1.301 -1.589 -3.943 0.001 -0.008 0.000
C -0.401 0.096 1.285 -0.002 0.057 0.016
C -1.002 1.266 1.723 -0.018 -0.015 0.013
H -0.948 4.491 1.206 0.000 0.007 -0.001
H -2.046 3.602 2.084 0.016 -0.004 -0.008
H 0.974 3.503 0.130 -0.001 0.012 -0.006
H 2.117 1.427 -0.709 -2.172 -0.126 1.704
H 2.310 -0.895 -0.486 0.005 0.012 -0.002
H 2.267 -1.526 1.916 -0.002 -0.007 -0.002
H 0.917 -2.898 -1.325 -0.005 0.010 0.003
H -0.935 -0.467 -1.490 0.008 -0.021 -0.012
H -0.798 -3.225 -2.880 0.016 -0.029 -0.009
H -2.314 -2.414 -2.428 0.005 -0.005 -0.001
H -0.799 -0.858 1.609 0.001 -0.007 -0.006
H -1.850 1.218 2.395 0.007 0.003 -0.008

CS/C=C/C=C\C=C\c1cccs1

25
positions, forces
C -5.935 -0.216 -0.506 1.079 1.720 -2.932
S -4.351 -0.887 -1.042 0.041 -0.003 -0.041
C -3.418 -0.639 0.409 -0.058 -0.009 -0.001
C -2.089 -0.435 0.404 0.044 0.002 -0.005
C -1.320 -0.348 1.624 -0.027 -0.003 0.004
C 0.016 -0.154 1.713 0.026 0.007 0.001
C 0.931 -0.014 0.608 0.026 0.000 0.002
C 2.253 0.191 0.778 -0.025 -0.010 -0.023
C 3.232 0.331 -0.276 -0.018 -0.010 -0.013
C 4.578 0.566 -0.120 0.010 -0.003 0.050
C 5.280 0.648 -1.349 0.031 0.005 -0.024
C 4.460 0.472 -2.427 -0.021 -0.004 0.007
S 2.834 0.208 -1.952 0.016 0.008 0.006
H -6.642 -0.399 -1.311 0.029 0.045 -0.048
H -5.862 0.852 -0.324 0.013 0.027 -0.068
H -6.254 -0.687 0.318 -1.152 -1.788 3.080
H -3.959 -0.727 1.346 0.009 0.006 0.003
H -1.581 -0.337 -0.548 -0.006 -0.005 0.005
H -1.880 -0.443 2.546 -0.002 0.002 0.004
H 0.454 -0.099 2.703 0.001 0.003 0.000
H 0.536 -0.080 -0.400 -0.003 0.001 -0.006
H 2.648 0.259 1.786 0.009 0.007 0.017
H 5.037 0.673 0.852 -0.007 0.002 -0.018
H 6.341 0.826 -1.433 -0.016 -0.002 0.004
H 4.720 0.482 -3.471 0.003 0.004 -0.008

COCC1=CCC1

17
positions, forces
C -0.739 2.137 0.721 -2.139 -0.271 0.343
O -0.523 1.904 -0.653 -0.093 0.019 0.208
C -0.934 0.606 -1.043 0.010 -0.040 -0.023
C -0.105 -0.466 -0.428 0.010 0.015 -0.002
C -0.367 -1.566 0.295 -0.037 -0.006 -0.002
C 1.088 -1.962 0.427 0.027 -0.014 0.008
C 1.396 -0.678 -0.408 -0.001 0.008 -0.003
H -1.902 2.004 1.002 2.438 0.273 -0.555
H -0.153 1.456 1.344 -0.122 -0.025 0.009
H -0.436 3.160 0.922 -0.096 0.012 0.009
H -1.990 0.448 -0.789 0.000 0.019 0.004
H -0.835 0.586 -2.129 0.002 0.004 0.006
H -1.285 -2.015 0.648 0.007 0.000 0.006
H 1.487 -1.954 1.441 -0.005 -0.001 -0.005
H 1.370 -2.896 -0.059 -0.007 0.009 0.000
H 1.967 0.087 0.117 0.004 0.000 0.002
H 1.854 -0.861 -1.379 0.005 0.001 -0.005

C[S@@](=O)[C@H]1C[C@@H]1c1ccccc1

24
positions, forces
C 0.806 -0.470 3.200 0.010 0.016 0.016
S 1.787 -1.595 2.203 -0.002 -0.001 -0.005
O 1.037 -2.874 2.156 -0.002 -0.008 0.001
C 1.490 -0.784 0.639 0.010 0.007 0.007
C 1.428 -1.666 -0.572 0.023 -0.015 -0.014
C 0.176 -1.021 -0.053 -0.026 0.005 0.018
C -0.481 0.106 -0.771 -0.004 -0.001 -0.030
C -1.139 1.105 -0.048 -0.044 0.059 0.113
C -1.770 2.155 -0.700 -1.198 1.817 1.372
C -1.752 2.225 -2.090 -0.076 0.125 0.030
C -1.103 1.237 -2.819 0.020 -0.038 0.035
C -0.474 0.182 -2.162 -0.009 0.018 -0.007
H 1.218 0.536 3.122 -0.007 -0.008 0.000
H -0.221 -0.504 2.840 0.002 -0.004 0.001
H 0.860 -0.818 4.228 -0.005 0.001 -0.016
H 1.959 0.187 0.551 0.003 0.002 0.000
H 1.524 -2.729 -0.402 -0.005 0.012 -0.001
H 1.874 -1.281 -1.476 -0.003 -0.005 0.003
H -0.481 -1.702 0.478 0.000 0.004 -0.001
H -1.151 1.056 1.034 0.003 -0.006 -0.018
H -2.325 2.996 -0.068 1.302 -1.971 -1.485
H -2.241 3.044 -2.598 0.005 -0.009 -0.006
H -1.089 1.281 -3.898 -0.004 0.005 -0.010
H 0.020 -0.591 -2.734 0.007 -0.007 -0.006

Nc1ccc([C@@H]2O[C@@H]2N)cc1

21
positions, forces
N 0.826 0.565 -3.535 1.806 -3.961 -2.415
C 0.366 0.291 -2.244 0.282 -0.322 -0.148
C 0.173 1.321 -1.324 0.027 0.092 -0.028
C -0.336 1.052 -0.059 -0.033 0.010 0.011
C -0.663 -0.248 0.316 -0.011 0.013 0.026
C -1.181 -0.563 1.674 -0.005 0.004 0.006
O -1.376 0.539 2.571 0.007 -0.006 0.001
C -0.343 -0.430 2.867 -0.016 -0.002 -0.021
N 1.016 -0.081 2.775 0.014 0.008 0.011
C -0.483 -1.273 -0.611 0.004 0.012 -0.061
C 0.027 -1.012 -1.874 -0.086 -0.023 0.122
H 1.369 1.408 -3.609 0.325 -0.108 -0.097
H 1.431 -0.440 -4.114 -2.369 4.318 2.614
H 0.412 2.339 -1.603 0.009 -0.006 0.012
H -0.496 1.856 0.646 0.008 -0.012 -0.019
H -1.977 -1.301 1.698 0.002 0.000 -0.003
H -0.575 -1.032 3.736 -0.003 -0.006 0.007
H 1.314 0.477 3.562 0.001 0.002 0.001
H 1.219 0.412 1.917 0.001 -0.003 -0.002
H -0.742 -2.290 -0.343 0.001 -0.013 0.003
H 0.159 -1.820 -2.581 0.035 0.005 -0.019